# Calculated conformers (gas phase, atoms numbered as in the SMILES, hydrogens last, from a machine-learned potential, ±0.4 kJ/mol)

## Fc1ccc2cc(OCCCCCc3cnn[nH]3)ccc2c1

| conformer | shape | relative energy (kJ/mol) |
| --- | --- | --- |
| 1 | C6-C7-O8-C9 177°; C7-O8-C9-C10 176°; O8-C9-C10-C11 47°; C9-C10-C11-C12 53°; C10-C11-C12-C13 -167° | 0.0 |
| 2 | C6-C7-O8-C9 -154°; C7-O8-C9-C10 62°; O8-C9-C10-C11 53°; C9-C10-C11-C12 74°; C10-C11-C12-C13 -81° | 4.9 |
| 3 | C6-C7-O8-C9 -176°; C7-O8-C9-C10 178°; O8-C9-C10-C11 56°; C9-C10-C11-C12 61°; C10-C11-C12-C13 -88° | 6.8 |
| 4 | C6-C7-O8-C9 -1°; C7-O8-C9-C10 178°; O8-C9-C10-C11 -65°; C9-C10-C11-C12 179°; C10-C11-C12-C13 178° | 7.3 |
| 5 | C6-C7-O8-C9 -2°; C7-O8-C9-C10 -179°; O8-C9-C10-C11 55°; C9-C10-C11-C12 57°; C10-C11-C12-C13 177° | 7.6 |

## C=CCCC(=C=O)c1ccc([N+](=O)[O-])cc1

| conformer | shape | relative energy (kJ/mol) |
| --- | --- | --- |
| 1 | C1-C2-C3-C4 113°; C2-C3-C4-C5 -64°; C3-C4-C5-C6 106°; C4-C5-C8-C9 168°; C10-C11-N12-O13 179° | 0.0 |
| 2 | C1-C2-C3-C4 127°; C2-C3-C4-C5 -66°; C3-C4-C5-C6 -10°; C4-C5-C8-C9 -175°; C10-C11-N12-O13 -180° | 0.9 |
| 3 | C1-C2-C3-C4 -118°; C2-C3-C4-C5 175°; C3-C4-C5-C6 107°; C4-C5-C8-C9 -7°; C10-C11-N12-O13 1° | 1.5 |
| 4 | C1-C2-C3-C4 117°; C2-C3-C4-C5 63°; C3-C4-C5-C6 -107°; C4-C5-C8-C9 11°; C10-C11-N12-O13 -179° | 1.8 |
| 5 | C1-C2-C3-C4 118°; C2-C3-C4-C5 175°; C3-C4-C5-C6 108°; C4-C5-C8-C9 171°; C10-C11-N12-O13 -180° | 2.0 |